# Calculated conformers (isolated molecules, atoms numbered as in the SMILES, hydrogens last, machine-learned potential, ±0.4 kJ/mol)

## CC#CCC(=O)O[C@@H](C)CSC

conformer  shape                                                                                            relative energy (kJ/mol)
1          C3-C4-C5-O6 113°; C4-C5-O7-C8 177°; C5-O7-C8-C9 159°; O7-C8-C10-S11 167°; C8-C10-S11-C12 -80°    0.00
2          C3-C4-C5-O6 -120°; C4-C5-O7-C8 -179°; C5-O7-C8-C9 157°; O7-C8-C10-S11 168°; C8-C10-S11-C12 -78°  0.93
3          C3-C4-C5-O6 115°; C4-C5-O7-C8 179°; C5-O7-C8-C9 81°; O7-C8-C10-S11 65°; C8-C10-S11-C12 -90°      1.05
4          C3-C4-C5-O6 119°; C4-C5-O7-C8 174°; C5-O7-C8-C9 136°; O7-C8-C10-S11 59°; C8-C10-S11-C12 68°      1.06
5          C3-C4-C5-O6 126°; C4-C5-O7-C8 179°; C5-O7-C8-C9 85°; O7-C8-C10-S11 172°; C8-C10-S11-C12 -73°     3.92

## COC(=O)[C@@H](O)N(C)c1nnno1

conformer  shape                                                                                                                    relative energy (kJ/mol)
1          C1-O2-C3-O4 0°; O2-C3-C5-O6 178°; C3-C5-O6-H18 3°; C3-C5-N7-C8 -59°; C5-N7-C9-N10 -164°; hydrogen bond O6-H···O4 2.04 Å  0.00
2          C1-O2-C3-O4 -7°; O2-C3-C5-O6 -176°; C3-C5-O6-H18 6°; C3-C5-N7-C8 160°; C5-N7-C9-N10 17°; hydrogen bond O6-H···O4 2.05 Å  0.19
3          C1-O2-C3-O4 0°; O2-C3-C5-O6 174°; C3-C5-O6-H18 7°; C3-C5-N7-C8 -63°; C5-N7-C9-N10 165°; hydrogen bond O6-H···O4 2.04 Å   0.80
4          C1-O2-C3-O4 2°; O2-C3-C5-O6 17°; C3-C5-O6-H18 55°; C3-C5-N7-C8 92°; C5-N7-C9-N10 -11°; hydrogen bond O6-H···N10 2.18 Å   2.31
5          C1-O2-C3-O4 5°; O2-C3-C5-O6 8°; C3-C5-O6-H18 45°; C3-C5-N7-C8 139°; C5-N7-C9-N10 8°                                      5.20